## Calculated tautomeric equilibria (isolated molecules, 298.15 K, machine-learned potential, ±1.4 kJ/mol)

tautomer A,tautomer B,ΔH (A to B) (kJ/mol),ΔG (A to B) (kJ/mol)
COC=C(O)C=O,COCC(=O)C=O,19.1,15.7